Calculated bonds broken and formed (isolated molecules, 298.15 K, bond dissociation enthalpies in kcal/mol, machine-learned potential, ±0.5 kcal/mol)

OCC1CCCC(O)O1 + hydrogen bromide, Br → OCBr + OC1CCCCO1: ΔH 9.0 kcal/mol
  broken: C-C in OCC1CCCC(O)O1 87.2, Br-H in hydrogen bromide, Br 87.2
  formed: C-Br in OCBr 68.7, C-H in OC1CCCCO1 96.7